**Computed geometry of COCC[C@@H](N)CO, C5H13NO2 (isolated molecules, Å, at the energy minimum)**

Rotational constants (GHz): 3.335, 1.038, 0.890

21
C5H13NO2
H -0.036 -1.452 0.467
H -1.750 0.257 0.969
H 1.235 -0.362 -1.308
H 1.489 2.539 2.301
C 0.322 -0.902 -1.553
H 2.437 1.078 2.656
O 0.811 0.753 1.500
C 1.868 1.598 1.891
O 0.700 -2.189 -1.987
C 0.022 1.349 0.494
N -1.687 -1.898 -0.695
H -2.164 -2.226 0.132
H -0.091 -2.728 -1.865
C -0.596 -0.984 -0.342
H 0.647 1.593 -0.373
H -0.192 -0.354 -2.356
C -1.085 0.388 0.114
H -2.376 -1.418 -1.263
H 2.525 1.824 1.046
H -0.405 2.290 0.862
H -1.675 0.844 -0.688